# Isomers, calculated (isolated molecules, 298.15 K)

## C13H20N4O (±0.3 kcal/mol)

isomer                                         enthalpy above the lowest of these (kcal/mol)
O=C(Cc1cn[nH]n1)[C@@H]1C[C@@H]2CCCC[C@@H]2CN1  7.3
O=C(Cc1cn[nH]n1)[C@@H]1C[C@H]2CCCC[C@@H]2CN1   6.8
O=C(Cc1cn[nH]n1)[C@@H]1C[C@H]2CCCC[C@H]2CN1    3.8
O=C(Cc1cn[nH]n1)[C@@H]1C[C@@H]2CCCC[C@H]2CN1   0.0

## C8H8F3N3O3 (±0.7 kcal/mol)

isomer                               enthalpy above the lowest of these (kcal/mol)
COC(=O)C1(OC(F)(F)F)Cc2nn[nH]c2C1    7.2
CCO[C@@H](O)c1nc(C=O)nc(C(F)(F)F)n1  0.0

## C14H26NO5P (±0.9 kcal/mol)

isomer                                                   enthalpy above the lowest of these (kcal/mol)
C=C[C@@H]1[C@@H]([P@@](C)COCC)N[C@@H](O)[C@]1(CC)OCOC=O  1.6
CCOC(=O)N(CC(C)(C)[C@@H]1C[C@H]1P(C)C)OC(=O)OC           0.0